Bonds broken and formed, computed (isolated molecules, 298.15 K, bond dissociation enthalpies in kJ/mol, from a machine-learned potential, ±2 kJ/mol)

CS(=O)(=O)c1ncccc1[N+](=O)[O-] + methane, C -> Cc1ccc([N+](=O)[O-])c(S(C)(=O)=O)n1 + hydrogen, [H][H]
Broken: C-H in CS(=O)(=O)c1ncccc1[N+](=O)[O-] 457.0, C-H in methane, C 438.0
Formed: C-C in Cc1ccc([N+](=O)[O-])c(S(C)(=O)=O)n1 429.5, H-H in hydrogen, [H][H] 435.4
ΔH = 895.0 - 864.9 = 30.1 kJ/mol

2-methylsulfinylpyridine, CS(=O)c1ccccn1 + methane, C -> Cc1cccnc1S(C)=O + hydrogen, [H][H]
Broken: C-H in 2-methylsulfinylpyridine, CS(=O)c1ccccn1 486.9, C-H in methane, C 438.0
Formed: C-C in Cc1cccnc1S(C)=O 435.7, H-H in hydrogen, [H][H] 435.4
ΔH = 924.9 - 871.1 = 53.8 kJ/mol